Computed conformers (gas phase, atoms numbered as in the SMILES, hydrogens last, machine-learned potential, ±0.4 kJ/mol)

CC[C@]1(OC(F)(F)F)Oc2c(F)nnnc2[C@@H](S(N)(=O)=O)O1:

| conformer | shape | ΔE (kJ/mol) |
| --- | --- | --- |
| 1 | C1-C2-C3-O4 -49°; C2-C3-O4-C5 -79°; C3-O4-C5-F6 46°; C16-C17-S18-N19 -88°; C17-S18-N19-H29 103° | 0.00 |
| 2 | C1-C2-C3-O4 -49°; C2-C3-O4-C5 -74°; C3-O4-C5-F6 -73°; C16-C17-S18-N19 27°; C17-S18-N19-H29 113° | 0.42 |
| 3 | C1-C2-C3-O4 -176°; C2-C3-O4-C5 -46°; C3-O4-C5-F6 75°; C16-C17-S18-N19 26°; C17-S18-N19-H29 -116° | 4.08 |
| 4 | C1-C2-C3-O4 -64°; C2-C3-O4-C5 -163°; C3-O4-C5-F6 -157°; C16-C17-S18-N19 -74°; C17-S18-N19-H29 87° | 14.40 |
| 5 | C1-C2-C3-O4 55°; C2-C3-O4-C5 165°; C3-O4-C5-F6 -82°; C16-C17-S18-N19 -75°; C17-S18-N19-H29 87° | 14.65 |

NC(=O)c1cccc(NCc2ccccc2)c1:

| conformer | shape | ΔE (kJ/mol) |
| --- | --- | --- |
| 1 | H18-N1-C2-O3 -161°; N1-C2-C4-C5 18°; C7-C8-N9-C10 19°; C8-N9-C10-C11 -81°; N9-C10-C11-C12 153° | 0.00 |
| 2 | H18-N1-C2-O3 -10°; N1-C2-C4-C5 21°; C7-C8-N9-C10 167°; C8-N9-C10-C11 79°; N9-C10-C11-C12 34° | 0.96 |
| 3 | H18-N1-C2-O3 160°; N1-C2-C4-C5 -18°; C7-C8-N9-C10 -16°; C8-N9-C10-C11 -60°; N9-C10-C11-C12 -25° | 1.18 |
| 4 | H18-N1-C2-O3 -159°; N1-C2-C4-C5 18°; C7-C8-N9-C10 -165°; C8-N9-C10-C11 173°; N9-C10-C11-C12 -105° | 1.44 |
| 5 | H18-N1-C2-O3 -160°; N1-C2-C4-C5 18°; C7-C8-N9-C10 -19°; C8-N9-C10-C11 -173°; N9-C10-C11-C12 -71° | 2.30 |

C=C[C@H](C#CC)N/C=C/Br:

| conformer | shape | ΔE (kJ/mol) |
| --- | --- | --- |
| 1 | C1-C2-C3-C4 -1°; C2-C3-N7-C8 -168°; C3-N7-C8-C9 -140° | 0.00 |
| 2 | C1-C2-C3-C4 139°; C2-C3-N7-C8 -171°; C3-N7-C8-C9 9° | 0.76 |
| 3 | C1-C2-C3-C4 -125°; C2-C3-N7-C8 -166°; C3-N7-C8-C9 -14° | 2.36 |
| 4 | C1-C2-C3-C4 -116°; C2-C3-N7-C8 -66°; C3-N7-C8-C9 -11° | 3.35 |
| 5 | C1-C2-C3-C4 138°; C2-C3-N7-C8 77°; C3-N7-C8-C9 -16° | 5.31 |